## Calculated effects of one substituent (isolated molecules, 298.15 K, ±0.03 eV)

### Bond dissociation enthalpy

| substituent | molecule | product | bond dissociation enthalpy (eV) |
| --- | --- | --- | --- |
| aminomethyl | CC(CN)CCC(=O)O | [CH2]C(CN)CCC(=O)O + [H] | 4.410 |
| chloro | CC(Cl)CCC(=O)O | [CH2]C(Cl)CCC(=O)O + [H] | 4.414 |
| dimethylamino | CC(CCC(=O)O)N(C)C | [CH2]C(CCC(=O)O)N(C)C + [H] | 4.434 |
| benzyl | CC(CCC(=O)O)Cc1ccccc1 | [CH2]C(CCC(=O)O)Cc1ccccc1 + [H] | 4.428 |
| ethynyl | C#CC(C)CCC(=O)O | C#CC([CH2])CCC(=O)O + [H] | 4.483 |
| nitro | CC(CCC(=O)O)[N+](=O)[O-] | [CH2]C(CCC(=O)O)[N+](=O)[O-] + [H] | 4.472 |
| fluoro | CC(F)CCC(=O)O | [CH2]C(F)CCC(=O)O + [H] | 4.482 |
| methyl | CC(C)CCC(=O)O | [CH2]C(C)CCC(=O)O + [H] | 4.408 |

| substituent | molecule | product | bond dissociation enthalpy (eV) |
| --- | --- | --- | --- |
| ethyl | CCc1cccc(C(=O)CNC(C)=O)c1 | CCc1cccc([C]=O)c1 + [CH2]NC(C)=O | 3.448 |
| tert-butyl | CC(=O)NCC(=O)c1cccc(C(C)(C)C)c1 | [CH2]NC(C)=O + CC(C)(C)c1cccc([C]=O)c1 | 3.452 |
| acetyl | CC(=O)NCC(=O)c1cccc(C(C)=O)c1 | [CH2]NC(C)=O + CC(=O)c1cccc([C]=O)c1 | 3.455 |
| trifluoromethyl | CC(=O)NCC(=O)c1cccc(C(F)(F)F)c1 | [CH2]NC(C)=O + O=[C]c1cccc(C(F)(F)F)c1 | 3.454 |
| aminomethyl | CC(=O)NCC(=O)c1cccc(CN)c1 | [CH2]NC(C)=O + NCc1cccc([C]=O)c1 | 3.447 |
| methoxycarbonyl | COC(=O)c1cccc(C(=O)CNC(C)=O)c1 | COC(=O)c1cccc([C]=O)c1 + [CH2]NC(C)=O | 3.460 |
| amino | CC(=O)NCC(=O)c1cccc(N)c1 | [CH2]NC(C)=O + Nc1cccc([C]=O)c1 | 3.453 |
| hydroxymethyl | CC(=O)NCC(=O)c1cccc(CO)c1 | [CH2]NC(C)=O + O=[C]c1cccc(CO)c1 | 3.444 |

### Proton affinity

| substituent | molecule | product | proton affinity (eV) |
| --- | --- | --- | --- |
| cyclopropyl | O=S(=O)(NCC1CC1)c1cccc(O)c1 | O=S(=[OH+])(NCC1CC1)c1cccc(O)c1 | 8.737 |
| methylsulfonyl | CS(=O)(=O)CNS(=O)(=O)c1cccc(O)c1 | CS(=O)(=O)CNS(=O)(=[OH+])c1cccc(O)c1 | 8.860 |
| isopropyl | CC(C)CNS(=O)(=O)c1cccc(O)c1 | CC(C)CNS(=O)(=[OH+])c1cccc(O)c1 | 8.715 |
| ethyl | CCCNS(=O)(=O)c1cccc(O)c1 | CCCNS(=O)(=[OH+])c1cccc(O)c1 | 8.697 |
| methylthio | CSCNS(=O)(=O)c1cccc(O)c1 | CSCNS(=O)(=[OH+])c1cccc(O)c1 | 8.741 |
| mercapto | O=S(=O)(NCS)c1cccc(O)c1 | O=S(=[OH+])(NCS)c1cccc(O)c1 | 8.511 |
| methoxy | COCNS(=O)(=O)c1cccc(O)c1 | COCNS(=O)(=[OH+])c1cccc(O)c1 | 8.827 |
| nitro | O=[N+]([O-])CNS(=O)(=O)c1cccc(O)c1 | O=[N+]([O-])CNS(=O)(=[OH+])c1cccc(O)c1 | 8.410 |